## Calculated enthalpies of homolysis of N#Cc1ccc(CC(C#N)C(=O)O)cc1 (isolated molecules, 298.15 K, some bonds left out, ±0.03 eV)

bond: radicals formed; enthalpy of homolysis (eV)
- C-C: [C]#N + N#CC(Cc1cc[c]cc1)C(=O)O; 5.796
- C-C: N#Cc1cc[c]cc1 + [CH2]C(C#N)C(=O)O; 4.560
- C-C: [CH2]c1ccc(C#N)cc1 + N#C[CH]C(=O)O; 2.895
- C-C: N#Cc1ccc(C[CH]C(=O)O)cc1 + [C]#N; 4.721
- C-C: N#C[CH]Cc1ccc(C#N)cc1 + O=[C]O; 3.517
- C-O: N#Cc1ccc(CC([C]=O)C#N)cc1 + [OH] (hydroxyl radical); 4.781
- C-H: N#Cc1[c]cc(CC(C#N)C(=O)O)cc1 + [H] (hydrogen atom); 4.969
- C-H: N#Cc1c[c]c(CC(C#N)C(=O)O)cc1 + [H] (hydrogen atom); 4.916
- C-H: N#C[C](Cc1ccc(C#N)cc1)C(=O)O + [H] (hydrogen atom); 3.766
- O-H: N#Cc1ccc(CC(C#N)C([O])=O)cc1 + [H] (hydrogen atom); 4.832